**Electron affinities of radicals (computed, gas phase, 298.15 K, machine-learned potential, ±0.5 kcal/mol)**

radical: anion | electron affinity (kcal/mol)
- C[C](C=O)OS(C)(=O)=O: C[C-](C=O)OS(C)(=O)=O | 56.1
- [CH2]S(=O)(=O)OC(C)C=O: [CH2-]S(=O)(=O)OC(C)C=O | 63.9
- CC(CC[O])OS(C)(=O)=O: CC(CC[O-])OS(C)(=O)=O | 63.7
- [CH2]S(=O)(=O)OC(C)CCO: [CH2-]S(=O)(=O)OC(C)CCO | 62.4